Reaction energies, computed (isolated molecules, 298.15 K, ±0.03 eV)

{"reaction": "C=CC1CC(OC)C(=O)O1 + Br = COC1CC(C(C)Br)OC1=O", "reaction_enthalpy_ev": -0.860}
{"reaction": "C=CC1CC(OC)C(=O)O1 + Cl = COC1CC(CCCl)OC1=O", "reaction_enthalpy_ev": -0.700}
{"reaction": "C=CC1CC(OC)OC1=O + ClCl = C=CC1(Cl)CC(OC)OC1=O + Cl", "reaction_enthalpy_ev": -1.136}
{"reaction": "C=CC1CC(OC)OC1=O + Cl = COC1CC(C(C)Cl)C(=O)O1", "reaction_enthalpy_ev": -0.762}
{"reaction": "C=CC1CC(S(C)(=O)=O)C(=O)O1 + O = CC(O)C1CC(S(C)(=O)=O)C(=O)O1", "reaction_enthalpy_ev": -0.615}
{"reaction": "C=CC1CC(S(C)(=O)=O)C(=O)O1 + Cl = CC(Cl)C1CC(S(C)(=O)=O)C(=O)O1", "reaction_enthalpy_ev": -0.773}
{"reaction": "C=CC1CC(S)C(=O)O1 + BrBr = O=C1OC(C(Br)CBr)CC1S", "reaction_enthalpy_ev": -1.252}
{"reaction": "C=CC1CC(S)C(=O)O1 + O = CC(O)C1CC(S)C(=O)O1", "reaction_enthalpy_ev": -0.646}
{"reaction": "C=CC1CC(SC)C(=O)O1 + C = C=C + CSC1CC(C)OC1=O", "reaction_enthalpy_ev": 0.148}
{"reaction": "C=CC1CC(SC)C(=O)O1 + Cl = CSC1CC(CCCl)OC1=O", "reaction_enthalpy_ev": -0.676}
{"reaction": "C=CC1CC([N+](=O)[O-])C(=O)O1 + [H][H] = CCC1CC([N+](=O)[O-])C(=O)O1", "reaction_enthalpy_ev": -1.392}
{"reaction": "C=CC1CC([N+](=O)[O-])C(=O)O1 + O = O=C1OC(CCO)CC1[N+](=O)[O-]", "reaction_enthalpy_ev": -0.463}
{"reaction": "C=CC1CC([N+](=O)[O-])OC1=O + Br = CC(Br)C1CC([N+](=O)[O-])OC1=O", "reaction_enthalpy_ev": -0.828}
{"reaction": "C=CC1CC([N+](=O)[O-])OC1=O + C = C=C + CC1CC([N+](=O)[O-])OC1=O", "reaction_enthalpy_ev": 0.157}
{"reaction": "C=CC1CC(c2ccccc2)OC1=O + ClCl = C=CC1C(=O)OC(c2ccccc2)C1Cl + Cl", "reaction_enthalpy_ev": -1.246}
{"reaction": "C=CC1CC(c2ccccc2)OC1=O + ClCl = C=CC1CC(c2ccccc2Cl)OC1=O + Cl", "reaction_enthalpy_ev": -1.289}